A relaxed molecule, computed positions (Å). Atoms in no particular order

| atom | x (Å) | y (Å) | z (Å) |
| --- | --- | --- | --- |
| O1 | -0.26 | 0.76 | 0.66 |
| H2 | 1.11 | -1.21 | 1.44 |
| H3 | -0.97 | -0.64 | -0.70 |
| S4 | -1.64 | 0.61 | 1.40 |
| H5 | -0.42 | 1.20 | 3.31 |
| H6 | 0.50 | 1.85 | -1.67 |
| O7 | -1.81 | -0.74 | 1.83 |
| C8 | 1.17 | -0.64 | -0.66 |
| C9 | -0.33 | 1.15 | -1.70 |
| H10 | 1.95 | 0.12 | -0.50 |
| H11 | -1.08 | 2.63 | 2.45 |
| C12 | 1.39 | -1.30 | -2.01 |
| C13 | -0.16 | 0.09 | -0.64 |
| H14 | -2.16 | 1.59 | 3.42 |
| H15 | 2.31 | -1.89 | -1.99 |
| H16 | 1.48 | -0.58 | -2.82 |
| H17 | 2.22 | -2.16 | 0.45 |
| O18 | -2.67 | 1.22 | 0.62 |
| H19 | 0.57 | -1.99 | -2.24 |
| C20 | 1.25 | -1.67 | 0.46 |
| H21 | -0.37 | 0.70 | -2.69 |
| C22 | -1.28 | 1.62 | 2.79 |
| H23 | -1.26 | 1.70 | -1.54 |
| H24 | 0.47 | -2.43 | 0.33 |

SMILES: CC(C)[C@H](C)OS(C)(=O)=O